**Deprotonation enthalpies (calculated, gas phase, 298.15 K, machine-learned potential, ±0.6 kcal/mol)**

**CCc1cc(O)nc(NC(C)=O)c1**

ion formed: atom | deprotonation enthalpy (kcal/mol)
CCc1cc([O-])nc(NC(C)=O)c1: O | 342.5
CCc1cc(O)nc([N-]C(C)=O)c1: N | 348.7
[CH2-]C(=O)Nc1cc(CC)cc(O)n1: C | 363.8

**c1cc2nn[nH]c2nn1**

c1cc2nn[n-]c2nn1: N | 325.0

**CC(=O)c1ccc(-c2ccccc2)cc1**

[CH2-]C(=O)c1ccc(-c2ccccc2)cc1: C | 360.8